Tautomeric equilibria (calculated, isolated molecules, 298.15 K, machine-learned potential, ±0.5 kcal/mol):

tautomer A	tautomer B	ΔH (A to B) (kcal/mol)	ΔG (A to B) (kcal/mol)
NCC(=O)C=CCS	NC=C(O)C=CCS	4.3	5.0
NCC(=O)C=CCS	N=CC(O)C=CCS	10.3	11.1
NCC(=O)C=CC[N+](=O)[O-]	NCC(=O)CC=C[N+](=O)[O-]	1.3	1.1
NCC(=O)C=CC[N+](=O)[O-]	NC=C(O)CC=C[N+](=O)[O-]	6.5	7.0
NCC(=O)C=CC[N+](=O)[O-]	NCC(=O)C=CC=[N+]([O-])O	5.0	4.9
NCC(=O)C=CC[N+](=O)[O-]	NC=C(O)CC=C=[N+]([O-])O	44.1	44.6
NCC(=O)C=CCc1ccccc1	N=CC(O)CC=Cc1ccccc1	6.7	7.6
NCC(=O)C=CCc1ccccc1	NC=C(O)CC=Cc1ccccc1	6.8	7.5
NCC(=O)C=CCc1ccccc1	NCC(=O)CC=Cc1ccccc1	-0.1	0.0
NCC(=O)C=CCc1ccccc1	NCC(O)=CC=Cc1ccccc1	2.5	3.5
NCC=CC(=O)CC(=O)O	NCC=CC(=O)C=C(O)O	5.4	6.4
NCC=CC(=O)CC(=O)O	NCC=CC(O)=CC(=O)O	-0.8	-0.2